# Geometry of CCc1ccnc(CO)c1, C8H11NO (calculated, gas phase, Å, at the energy minimum)

21
C8H11NO
H 0.4899 1.6580 -2.6776
H -0.3672 2.2689 2.3575
C 0.2080 1.1836 -1.7469
H -0.5987 3.7139 0.1299
H 1.7055 -2.2024 1.1041
C -0.5431 1.4565 0.3930
C 1.3884 -2.6853 0.1810
C -0.5247 0.0801 0.6157
N -0.1846 2.0047 -0.7641
C -0.0310 -2.2578 -0.1914
H -0.3385 -2.7691 -1.1046
H -2.0182 2.1833 1.7474
H 0.5773 -0.8060 -2.4434
H -0.7249 -2.5561 0.5952
C -0.1192 -0.7736 -0.3990
C 0.2567 -0.1917 -1.6129
H 2.0923 -2.4043 -0.6012
H 1.4452 -3.7635 0.3207
O -0.8971 3.7548 1.0502
H -0.8293 -0.3143 1.5775
C -0.9867 2.4201 1.4688

Rotational constants (GHz): 3.013, 0.768, 0.649